Heats of reaction, computed (gas phase, 298.15 K, machine-learned potential, ±0.8 kcal/mol)

reaction: type | heat of reaction (kcal/mol) | Gibbs energy of reaction (kcal/mol)
- CCN(C)C(=O)CCc1ccccc1 + C -> CC + CN(C)C(=O)CCc1ccccc1: exchange of groups with methane | 4.5 | 3.2